Bonds broken and formed (computed, isolated molecules, 298.15 K, bond dissociation enthalpies in kJ/mol, ±2 kJ/mol)

NC(CS)CC(F)(F)F + Br -> FC(F)(F)CBr + NCCS: ΔH 50.0 kJ/mol
  broken: C-C in NC(CS)CC(F)(F)F 352.9, Br-H in Br 364.7
  formed: C-Br in FC(F)(F)CBr 288.2, C-H in NCCS 379.4